Bond dissociation enthalpy by substituent, calculated (gas phase, 298.15 K, from a machine-learned potential, ±0.02 eV)

| substituent | molecule | product | bond dissociation enthalpy (eV) |
| --- | --- | --- | --- |
| isopropyl | COc1cccc(S(=O)(=O)NCC(C)C)c1 | COc1c[c]ccc1 + CC(C)CN[S](=O)=O | 3.684 |
| methyl | CCNS(=O)(=O)c1cccc(OC)c1 | CCN[S](=O)=O + COc1c[c]ccc1 | 3.689 |
| methoxy | COCNS(=O)(=O)c1cccc(OC)c1 | COCN[S](=O)=O + COc1c[c]ccc1 | 3.690 |
| tert-butyl | COc1cccc(S(=O)(=O)NCC(C)(C)C)c1 | COc1c[c]ccc1 + CC(C)(C)CN[S](=O)=O | 3.704 |
| hydroxymethyl | COc1cccc(S(=O)(=O)NCCO)c1 | COc1c[c]ccc1 + O=[S](=O)NCCO | 3.704 |
| cyclopropyl | COc1cccc(S(=O)(=O)NCC2CC2)c1 | COc1c[c]ccc1 + O=[S](=O)NCC1CC1 | 3.706 |
| vinyl | C=CCNS(=O)(=O)c1cccc(OC)c1 | C=CCN[S](=O)=O + COc1c[c]ccc1 | 3.710 |
| carboxy | COc1cccc(S(=O)(=O)NCC(=O)O)c1 | COc1c[c]ccc1 + O=C(O)CN[S](=O)=O | 3.737 |
| acetyl | COc1cccc(S(=O)(=O)NCC(C)=O)c1 | COc1c[c]ccc1 + CC(=O)CN[S](=O)=O | 3.747 |
| bromo | COc1cccc(S(=O)(=O)NCBr)c1 | COc1c[c]ccc1 + O=[S](=O)NCBr | 3.753 |
| cyano | COc1cccc(S(=O)(=O)NCC#N)c1 | COc1c[c]ccc1 + N#CCN[S](=O)=O | 3.774 |
| methylsulfonyl | COc1cccc(S(=O)(=O)NCS(C)(=O)=O)c1 | COc1c[c]ccc1 + CS(=O)(=O)CN[S](=O)=O | 3.781 |

| substituent | molecule | product | bond dissociation enthalpy (eV) |
| --- | --- | --- | --- |
| acetyl | COCNC(=O)NCC(C)=O | [CH2]OC + CC(=O)CNC([NH])=O | 3.964 |
| H | CNC(=O)NCOC | CNC([NH])=O + [CH2]OC | 3.978 |
| vinyl | C=CCNC(=O)NCOC | C=CCNC([NH])=O + [CH2]OC | 3.981 |
| tert-butyl | COCNC(=O)NCC(C)(C)C | [CH2]OC + CC(C)(C)CNC([NH])=O | 3.983 |
| ethynyl | C#CCNC(=O)NCOC | C#CCNC([NH])=O + [CH2]OC | 4.006 |
| formyl | COCNC(=O)NCC=O | [CH2]OC + [NH]C(=O)NCC=O | 4.006 |
| methoxy | COCNC(=O)NCOC | [CH2]OC + COCNC([NH])=O | 4.010 |
| hydroxy | COCNC(=O)NCO | [CH2]OC + [NH]C(=O)NCO | 4.030 |
| carboxy | COCNC(=O)NCC(=O)O | [CH2]OC + [NH]C(=O)NCC(=O)O | 4.039 |
| chloro | COCNC(=O)NCCl | [CH2]OC + [NH]C(=O)NCCl | 4.039 |
| bromo | COCNC(=O)NCBr | [CH2]OC + [NH]C(=O)NCBr | 4.040 |
| fluoro | COCNC(=O)NCF | [CH2]OC + [NH]C(=O)NCF | 4.058 |